Conformers (calculated, gas phase, atoms numbered as in the SMILES, hydrogens last, ±0.4 kJ/mol)

C[C@H]1CCNC[C@]1(C)Br:

| conformer | shape | energy above the lowest (kJ/mol) |
| --- | --- | --- |
| 1 | C1 on C2 equatorial; C8 on C7 axial; Br9 on C7 equatorial | 0.0 |
| 2 | C1 on C2 axial; C8 on C7 equatorial; Br9 on C7 axial | 11.2 |
| 3 | differs in other angles | 25.7 |

C[C@H]1CCNC[C@@]1(C)Br:

| conformer | shape | energy above the lowest (kJ/mol) |
| --- | --- | --- |
| 1 | C1 on C2 equatorial; C8 on C7 equatorial; Br9 on C7 axial | 0.0 |
| 2 | C1 on C2 equatorial; C8 on C7 equatorial; Br9 on C7 axial | 8.6 |
| 3 | C1 on C2 axial; C8 on C7 axial; Br9 on C7 equatorial | 15.5 |
| 4 | differs in other angles | 28.0 |

C[C@H]1CCNC[C@]1(F)[C@H](CCC1CC1)S(N)(=O)=O:

| conformer | shape | energy above the lowest (kJ/mol) |
| --- | --- | --- |
| 1 | C6-C7-C9-C10 71°; C7-C9-C10-C11 93°; C9-C10-C11-C12 61°; C10-C11-C12-C13 -167°; C7-C9-S15-N16 -167°; C1 on C2 equatorial; F8 on C7 axial; C9 on C7 equatorial | 0.0 |
| 2 | C6-C7-C9-C10 49°; C7-C9-C10-C11 60°; C9-C10-C11-C12 168°; C10-C11-C12-C13 -153°; C7-C9-S15-N16 -175°; C1 on C2 equatorial; F8 on C7 axial; C9 on C7 equatorial | 4.3 |
| 3 | C6-C7-C9-C10 62°; C7-C9-C10-C11 104°; C9-C10-C11-C12 60°; C10-C11-C12-C13 -98°; C7-C9-S15-N16 62°; hydrogen bond N16-H···N5 2.15 Å | 16.4 |
| 4 | C6-C7-C9-C10 57°; C7-C9-C10-C11 71°; C9-C10-C11-C12 50°; C10-C11-C12-C13 141°; C7-C9-S15-N16 60°; hydrogen bond N16-H···N5 2.12 Å | 21.6 |
| 5 | C6-C7-C9-C10 84°; C7-C9-C10-C11 -52°; C9-C10-C11-C12 179°; C10-C11-C12-C13 -81°; C7-C9-S15-N16 -163° | 23.4 |

C[C@H]1CCNC[C@H]1/C=C\NC(=O)[C@H]1CCc2cnnnc2CC1:

| conformer | shape | energy above the lowest (kJ/mol) |
| --- | --- | --- |
| 1 | C6-C7-C8-C9 31°; C8-C9-N10-C11 178°; C9-N10-C11-O12 3°; N10-C11-C13-C14 -59°; C1 on C2 equatorial; C8 on C7 axial; hydrogen bond N10-H···N5 1.86 Å | 0.0 |
| 2 | C6-C7-C8-C9 -140°; C8-C9-N10-C11 -180°; C9-N10-C11-O12 0°; N10-C11-C13-C14 104°; C1 on C2 equatorial; C8 on C7 axial | 5.1 |
| 3 | C6-C7-C8-C9 -81°; C8-C9-N10-C11 -178°; C9-N10-C11-O12 -2°; N10-C11-C13-C14 146°; C1 on C2 equatorial; C8 on C7 axial | 7.2 |
| 4 | C6-C7-C8-C9 -138°; C8-C9-N10-C11 177°; C9-N10-C11-O12 2°; N10-C11-C13-C14 81°; C1 on C2 equatorial; C8 on C7 axial | 9.7 |
| 5 | C6-C7-C8-C9 -111°; C8-C9-N10-C11 -174°; C9-N10-C11-O12 -178°; N10-C11-C13-C14 75°; C1 on C2 equatorial; C8 on C7 axial | 18.6 |

C[C@H]1CCNC[C@@H]1/C=C\NC(=O)[C@H]1CCc2cnnnc2CC1:

| conformer | shape | energy above the lowest (kJ/mol) |
| --- | --- | --- |
| 1 | C6-C7-C8-C9 -31°; C8-C9-N10-C11 -175°; C9-N10-C11-O12 -7°; N10-C11-C13-C14 147°; C1 on C2 axial; C8 on C7 axial; hydrogen bond N10-H···N5 1.81 Å | 0.0 |
| 2 | C6-C7-C8-C9 136°; C8-C9-N10-C11 -179°; C9-N10-C11-O12 1°; N10-C11-C13-C14 140°; C1 on C2 equatorial; C8 on C7 equatorial | 9.2 |
| 3 | C6-C7-C8-C9 159°; C8-C9-N10-C11 -179°; C9-N10-C11-O12 0°; N10-C11-C13-C14 -96°; C1 on C2 axial; C8 on C7 axial | 15.9 |
| 4 | C6-C7-C8-C9 116°; C8-C9-N10-C11 -55°; C9-N10-C11-O12 2°; N10-C11-C13-C14 148°; C1 on C2 equatorial; C8 on C7 equatorial | 20.0 |
| 5 | C6-C7-C8-C9 158°; C8-C9-N10-C11 178°; C9-N10-C11-O12 1°; N10-C11-C13-C14 72°; C1 on C2 axial; C8 on C7 axial | 24.4 |

C[C@H]1CCNC[C@H]1CN(c1cnno1)C(F)(F)F:

| conformer | shape | energy above the lowest (kJ/mol) |
| --- | --- | --- |
| 1 | C6-C7-C8-N9 -66°; C7-C8-N9-C10 110°; C8-N9-C10-C11 -19°; C8-N9-C15-F16 -90°; C1 on C2 equatorial; C8 on C7 axial | 0.0 |
| 2 | C6-C7-C8-N9 -77°; C7-C8-N9-C10 -72°; C8-N9-C10-C11 169°; C8-N9-C15-F16 -104°; C1 on C2 equatorial; C8 on C7 axial | 1.7 |
| 3 | C6-C7-C8-N9 -62°; C7-C8-N9-C10 110°; C8-N9-C10-C11 162°; C8-N9-C15-F16 158°; C1 on C2 equatorial; C8 on C7 axial | 4.6 |
| 4 | C6-C7-C8-N9 -64°; C7-C8-N9-C10 -86°; C8-N9-C10-C11 -167°; C8-N9-C15-F16 -46°; C1 on C2 equatorial; C8 on C7 axial | 6.3 |
| 5 | C6-C7-C8-N9 -73°; C7-C8-N9-C10 -86°; C8-N9-C10-C11 10°; C8-N9-C15-F16 -152°; C1 on C2 equatorial; C8 on C7 axial | 7.2 |